**Tautomers, calculated (isolated molecules, 298.15 K, from a machine-learned potential, ±0.5 kcal/mol)**

| tautomer A | tautomer B | ΔH (A to B) (kcal/mol) | ΔG (A to B) (kcal/mol) |
| --- | --- | --- | --- |
| N#CCC=NC(=O)CC#N | N#CC=C(O)N=CCC#N | 5.5 | 6.3 |
| N#CCCC(=O)N=CC(F)F | N#CCC=C(O)N=CC(F)F | 11.5 | 12.6 |
| N#CCCC(=O)N=Cc1cccs1 | N#CCC=C(O)N=Cc1cccs1 | 14.0 | 13.8 |
| N#Cc1ccc(C=NC(=O)CCN)cc1 | N#Cc1ccc(C=NC(O)=CCN)cc1 | 13.9 | 13.8 |